# Geometry, calculated (isolated molecules, Å, at the energy minimum)

## CCSc1c(CO)cc(Oc2cc(C(=O)OC)ccn2)cc1NN, C16H19N3O4S

43
CCSc1c(CO)cc(Oc2cc(C(=O)OC)ccn2)cc1NN
C -4.7815 2.9625 -0.2707
C -4.8951 1.8848 -1.3311
S -4.6392 0.2010 -0.6895
C -2.9443 0.2847 -0.1834
C -2.6068 0.3384 1.1750
C -3.6671 0.3701 2.2487
O -4.4274 -0.8228 2.3358
C -1.2673 0.3714 1.5470
C -0.2882 0.3637 0.5673
O 1.0257 0.5025 0.9871
C 1.9382 -0.4395 0.6381
C 3.2752 -0.1034 0.8706
C 4.2326 -1.0482 0.5588
C 5.6629 -0.7042 0.8062
O 6.0336 0.3359 1.2888
O 6.4910 -1.6872 0.4304
C 7.8771 -1.4072 0.6608
C 3.8350 -2.2805 0.0317
C 2.4822 -2.4957 -0.1504
N 1.5349 -1.5934 0.1476
C -0.5936 0.3136 -0.7791
C -1.9318 0.2596 -1.1639
N -2.2904 0.2391 -2.5118
N -1.2902 -0.2154 -3.4021
H -3.7929 2.9484 0.1871
H -5.5269 2.8227 0.5103
H -4.9311 3.9450 -0.7191
H -4.1806 2.0455 -2.1370
H -5.8950 1.8571 -1.7645
H -3.1850 0.4914 3.2161
H -4.3235 1.2297 2.0884
H -5.0028 -0.8390 1.5653
H -0.9803 0.4043 2.5882
H 3.5466 0.8580 1.2784
H 8.4121 -2.2791 0.3038
H 8.1769 -0.5177 0.1137
H 8.0561 -1.2511 1.7211
H 4.5594 -3.0375 -0.2217
H 2.1234 -3.4356 -0.5481
H 0.1797 0.2924 -1.5297
H -3.2032 -0.1825 -2.6391
H -1.3577 -1.2184 -3.5336
H -1.4405 0.2369 -4.2914

Rotational constants (GHz): 0.545, 0.082, 0.078

## CCSc1c(CP(C)C)cc(Cl)nc1OC(F)(F)F, C11H14ClF3NOPS

33
CCSc1c(CP(C)C)cc(Cl)nc1OC(F)(F)F
C -3.5417 -1.4736 -0.0444
C -2.2082 -1.0526 0.5478
S -0.8815 -1.7560 -0.4757
C 0.5330 -1.0105 0.2656
C 1.3012 -0.0515 -0.4096
C 0.8988 0.4752 -1.7491
P -0.4776 1.7151 -1.5711
C -0.6586 2.1486 -3.3453
C 0.5117 3.1579 -1.0108
C 2.4353 0.4614 0.2229
C 2.7443 0.0060 1.4907
Cl 4.1396 0.6278 2.2961
N 2.0350 -0.8920 2.1549
C 0.9755 -1.3744 1.5438
O 0.2089 -2.3068 2.1963
C 0.5639 -2.7390 3.4391
F 0.5594 -1.7661 4.3370
F 1.7463 -3.3308 3.4560
F -0.3525 -3.6282 3.7891
H -3.6343 -2.5584 -0.0744
H -4.3551 -1.0801 0.5630
H -3.6542 -1.0896 -1.0569
H -2.0971 0.0303 0.5305
H -2.0941 -1.4193 1.5655
H 0.5156 -0.3255 -2.3796
H 1.7516 0.9426 -2.2453
H 0.3002 2.3898 -3.8070
H -1.1136 1.3153 -3.8791
H -1.3207 3.0091 -3.4373
H -0.1310 4.0368 -0.9718
H 1.3519 3.3631 -1.6769
H 0.8887 2.9770 -0.0046
H 3.0591 1.1985 -0.2597

Rotational constants (GHz): 0.346, 0.211, 0.143

## CCSc1cc(SCN2CCCC[C@@H]2O)on1, C11H18N2O2S2

35
CCSc1cc(SCN2CCCC[C@@H]2O)on1
C -5.2916 -0.9930 -0.0589
C -4.5924 0.1759 0.6113
S -3.7149 1.2567 -0.5464
C -2.3029 0.2978 -0.8819
C -1.2658 0.6705 -1.7830
C -0.3797 -0.3545 -1.6880
S 1.1276 -0.6364 -2.4940
C 2.0895 -1.5477 -1.1557
N 2.5712 -0.8395 -0.0366
C 3.5049 0.2590 -0.2696
C 2.8371 1.6284 -0.2154
C 2.0992 1.7897 1.1092
C 1.0788 0.6700 1.2813
C 1.7242 -0.7001 1.1336
O 2.5115 -0.8905 2.2989
O -0.8270 -1.2806 -0.8190
N -2.0592 -0.8467 -0.2887
H -4.5699 -1.6354 -0.5573
H -6.0152 -0.6419 -0.7919
H -5.8170 -1.5864 0.6895
H -3.8765 -0.1586 1.3590
H -5.3064 0.8407 1.0958
H -1.1863 1.5609 -2.3786
H 2.9167 -1.9302 -1.7528
H 1.4579 -2.3736 -0.8415
H 4.2817 0.2138 0.4970
H 3.9833 0.0908 -1.2347
H 3.5982 2.4018 -0.3309
H 2.1363 1.7250 -1.0472
H 1.5982 2.7569 1.1521
H 2.8157 1.7575 1.9323
H 0.6046 0.7172 2.2611
H 0.2943 0.7674 0.5294
H 0.9542 -1.4713 1.0610
H 3.0198 -1.6935 2.1606

Rotational constants (GHz): 0.680, 0.218, 0.202

## CCSc1cnc(OC)nn1, C6H9N3OS

20
CCSc1cnc(OC)nn1
C -2.0173 -1.7864 1.8147
C -1.3969 -2.5695 0.6721
S 0.4109 -2.5593 0.6901
C 0.7488 -0.9470 0.0955
C 2.0980 -0.5205 0.0461
N 2.4187 0.6656 -0.3963
C 1.3665 1.4184 -0.7847
O 1.7098 2.6254 -1.2272
C 0.6378 3.4674 -1.6560
N 0.0946 1.0753 -0.7611
N -0.2221 -0.1528 -0.3046
H -1.7392 -0.7374 1.7534
H -1.6928 -2.1818 2.7752
H -3.1039 -1.8533 1.7615
H -1.6485 -3.6277 0.7324
H -1.7192 -2.1922 -0.2955
H 2.8985 -1.1722 0.3757
H 1.1132 4.3876 -1.9753
H -0.0531 3.6535 -0.8376
H 0.0960 3.0071 -2.4784

Rotational constants (GHz): 2.316, 0.528, 0.448